Computed proton affinities (isolated molecules, 298.15 K, from a machine-learned potential, ±3 kJ/mol)

**C=COC(=O)c1ncccc1C(F)(F)F**

| ion formed | atom | proton affinity (kJ/mol) |
| --- | --- | --- |
| C=COC(=O)c1[nH+]cccc1C(F)(F)F | N | 908 |
| C=COC(=[OH+])c1ncccc1C(F)(F)F | O | 862 |

**C=COC(Cl)(OCOC)S(=O)(=O)c1n[nH]c(F)n1**

| ion formed | atom | proton affinity (kJ/mol) |
| --- | --- | --- |
| C=COC(Cl)(OCOC)S(=O)(=O)c1n[nH]c(F)[nH+]1 | N | 881 |
| C=COC(Cl)(OC[OH+]C)S(=O)(=O)c1n[nH]c(F)n1 | O | 858 |
| C=COC(Cl)(OCOC)S(=O)(=O)c1nc(F)[nH][nH+]1 | N | 854 |
| C=COC(Cl)(OCOC)S(=O)(=[OH+])c1n[nH]c(F)n1 | O | 838 |
| C=C[OH+]C(Cl)(OCOC)S(=O)(=O)c1n[nH]c(F)n1 | O | 790 |